A relaxed molecule: calculated positions (bohr); atoms in the order of the SMILES, hydrogens last

C1: at (3.073, 2.992, -3.753)
O2: at (2.940, 1.106, -1.813)
C3: at (0.586, 0.440, -1.160)
O4: at (-1.286, 1.318, -2.117)
C5: at (0.607, -1.518, 0.902)
C6: at (-2.014, -2.327, 1.611)
C7: at (-3.369, -1.096, 3.670)
O8: at (-2.231, -3.530, 4.016)
H9: at (5.070, 3.318, -4.064)
H10: at (2.143, 4.713, -3.134)
H11: at (2.167, 2.316, -5.468)
H12: at (1.726, -3.128, 0.267)
H13: at (1.574, -0.742, 2.549)
H14: at (-3.121, -3.204, 0.129)
H15: at (-2.458, 0.428, 4.687)
H16: at (-5.411, -1.089, 3.672)

Bonds of each atom but hydrogen, with their lengths:
C1: O2 2.709, H9 2.047, H10 2.052, H11 2.054
O2: C1 2.709, C3 2.532
C3: O2 2.532, O4 2.278, C5 2.844
O4: C3 2.278
C5: C3 2.844, C6 2.833, H12 2.061, H13 2.062
C6: C5 2.833, C7 2.755, O8 2.698, H14 2.047
C7: C6 2.755, O8 2.709, H15 2.046, H16 2.042
O8: C6 2.698, C7 2.709

Double bond: C3=O4

SMILES: COC(=O)C[C@@H]1CO1